Bonds broken and formed, calculated (gas phase, 298.15 K, bond dissociation enthalpies in kcal/mol, machine-learned potential, ±0.5 kcal/mol)

O=C1CCC(F)CC1 + water, O -> O=C1CCC(O)CC1 + hydrogen fluoride, F: ΔH 1.6 kcal/mol
  broken: C-F in O=C1CCC(F)CC1 115.4, O-H in water, O 118.6
  formed: C-O in O=C1CCC(O)CC1 96.1, F-H in hydrogen fluoride, F 136.3